Conformers, computed (isolated molecules, atoms numbered as in the SMILES, hydrogens last, ±0.4 kJ/mol)

Cc1ccc(C2=C[C@H]2Oc2ccccc2)cc1:

| conformer | shape | energy above the lowest (kJ/mol) |
| --- | --- | --- |
| 1 | C4-C5-C6-C7 5°; C7-C8-O9-C10 -86°; C8-O9-C10-C11 3° | 0.00 |
| 2 | C4-C5-C6-C7 -173°; C7-C8-O9-C10 -90°; C8-O9-C10-C11 6° | 0.05 |
| 3 | C4-C5-C6-C7 -171°; C7-C8-O9-C10 158°; C8-O9-C10-C11 -179° | 0.80 |
| 4 | C4-C5-C6-C7 -173°; C7-C8-O9-C10 161°; C8-O9-C10-C11 179° | 0.89 |
| 5 | C4-C5-C6-C7 6°; C7-C8-O9-C10 136°; C8-O9-C10-C11 -124° | 6.40 |

Cc1ccc(C2=C[C@H]2[S@](C)=O)cc1:

| conformer | shape | energy above the lowest (kJ/mol) |
| --- | --- | --- |
| 1 | C4-C5-C6-C7 -173°; C7-C8-S9-C10 -104° | 0.00 |
| 2 | C4-C5-C6-C7 7°; C7-C8-S9-C10 -103° | 0.07 |
| 3 | C4-C5-C6-C7 -178°; C7-C8-S9-C10 44° | 7.89 |
| 4 | C4-C5-C6-C7 179°; C7-C8-S9-C10 39° | 7.93 |

Cc1ccc(C2=C[C@H]2[N+](=O)[O-])cc1:

| conformer | shape | energy above the lowest (kJ/mol) |
| --- | --- | --- |
| 1 | C4-C5-C6-C7 2°; C7-C8-N9-O10 23° | 0.00 |
| 2 | C4-C5-C6-C7 -177°; C7-C8-N9-O10 -156° | 0.06 |